# Computed enthalpies of isomers (isolated molecules, 298.15 K)

## C11H18S2 (±0.2 kcal/mol)

isomer,relative enthalpy (kcal/mol)
C1CC[C@]23SCC[C@H]2CC[C@@H]3SC1,0.0
C1CC[C@]23SCC[C@H]2CC[C@H]3SC1,2.5
C1CC[C@]23SCC[C@@H]2CC[C@@H]3SC1,12.0
C1CC[C@]23SCC[C@@H]2CC[C@H]3SC1,20.3

## C6H12NO2P (±0.5 kcal/mol)

isomer,relative enthalpy (kcal/mol)
CP(C)/C=C(\O)CC(N)=O,0.0
CP(C)CC(O)(O)CC#N,5.5
CP(C)/C=C/C(=O)OCN,13.1
CP(C)C(=O)/C=C\[C@H](N)O,24.9

## C8H12O3S (±0.2 kcal/mol)

isomer,relative enthalpy (kcal/mol)
C=C[C@H](O/C=C\[C@H]1CO1)[S@](C)=O,0.0
C=C[C@H](O/C=C/[C@@H]1CO1)[S@](C)=O,0.1
C=C[C@H](O/C=C/[C@H]1CO1)[S@](C)=O,0.6
C=C[C@H](O/C=C/[C@H]1CO1)[S@@](C)=O,0.8

## C6H9NOSi (±0.19 kcal/mol)

isomer,relative enthalpy (kcal/mol)
N#CC[C@H](C=O)/C=C/[SiH3],0.0
N#CC[C@H](C=O)/C=C\[SiH3],1.3

## C6H15NO2 (±0.4 kcal/mol)

isomer,relative enthalpy (kcal/mol)
CC[C@](N)(O)CCCO,0.0
CC(C)C[C@H](O)[C@@H](N)O,0.6

## C16H17N5OS (±1 kcal/mol)

isomer,relative enthalpy (kcal/mol)
CC(C)(C)N(C(=O)Nc1nc2ccccc2s1)c1ccncn1,0.0
CCCc1cn(Cc2cnccc2NC(=O)c2ccns2)cn1,20.1
CS/C(N)=C/c1c(CO)c(Nc2cc[nH]c2)nc2ncccc12,31.1
C=Cc1ccccc1CC[C@H](OCc1ncns1)c1nc[nH]n1,49.7
COc1cc(Nc2ccccc2N(C)c2cncs2)nnc1C,62.2
C(#C[C@H]1COCS[C@@H]2CCCC[C@H]12)c1ncc2ncnnc2n1,101.8

## C15H13N5O3 (±1 kcal/mol)

isomer,relative enthalpy (kcal/mol)
NCc1n[nH]c(NC(=O)c2ccc3c(C(=O)O)cccc3c2)n1,0.0
COC(=O)c1n[nH]nc1NC(=O)Nc1cccc2ccccc12,20.1
CC(=O)Nc1c(COc2cnc3ccnnc3c2)ccnc1O,46.6
O=C(Oc1cccc2cc[nH]c12)[C@]1(NO)Cc2ncnnc2C1,83.0
C#CCn1nc(C(=O)O)c(C(=O)N(C)/C=N/c2ccccc2)n1,85.1

## C14H21NO3S (±0.3 kcal/mol)

isomer,relative enthalpy (kcal/mol)
CO[C@H]1CCS[C@H](OCOc2cccc(CN)c2)C1,0.0
CO[C@H]1CCS[C@@H](OCOc2cccc(CN)c2)C1,1.1